Enthalpies of isomers, computed (gas phase, 298.15 K, ±0.4 kcal/mol)

C15H29FN6OSi

| isomer | ΔH relative to the lowest isomer listed (kcal/mol) |
| --- | --- |
| C[Si](C)(CCN[C@H]1CN[C@@H]2NCC[C@@H]21)c1oc(NCNN)cc1F | 0.0 |
| C[Si](C)(CCN[C@H]1CN[C@H]2NCC[C@H]21)c1oc(NCNN)cc1F | 4.7 |
| C[Si](C)(CCN[C@H]1CN[C@H]2NCC[C@@H]21)c1oc(NCNN)cc1F | 13.4 |
| C[Si](C)(CCN[C@H]1CN[C@@H]2NCC[C@H]21)c1oc(NCNN)cc1F | 14.0 |

C9H9NO

| isomer | ΔH relative to the lowest isomer listed (kcal/mol) |
| --- | --- |
| Cc1cc2ccc(N)cc2o1 | 0.0 |
| OCc1ccc2cc[nH]c2c1 | 2.0 |
| NCc1cc2ccccc2o1 | 7.1 |